## Geometry and vibrations, calculated (gas phase, Å, at the energy minimum)

### C=C(C)[C@@H]1O[C@@H]1[S@@](C)=O, C6H10O2S

19
C=C(C)[C@@H]1O[C@@H]1[S@@](C)=O
C -0.968 0.130 2.092
H 0.579 -1.233 -1.809
C -0.831 -0.972 -0.097
H -1.564 -1.611 -0.579
H -3.232 0.383 -0.210
S 1.389 0.716 -0.607
C 2.970 -0.126 -0.736
H 3.048 -0.851 0.073
H -2.809 1.641 0.958
C -1.382 0.050 0.828
H 3.744 0.631 -0.644
C -2.406 0.956 0.216
C 0.427 -0.788 -0.828
H -0.216 -0.545 2.472
H -1.965 1.539 -0.595
H 3.029 -0.609 -1.710
O 1.193 1.476 -1.865
O 0.364 -1.665 0.283
H -1.371 0.879 2.758

Vibrational wavenumbers, cm⁻¹: 38, 48, 103, 147, 182, 218, 254, 267, 296, 372, 383, 405, 525, 581, 693, 729, 740, 856, 884, 933, 938, 949, 972, 998, 1026, 1072, 1099, 1110, 1129, 1240, 1283, 1325, 1338, 1415, 1442, 1456, 1461, 1473, 1489, 1502, 1712, 3030, 3041, 3091, 3112, 3126, 3135, 3148, 3155, 3158, 3250
Zero-point energy: 94.8 kcal/mol
Entropy at 298.15 K (vibrations below 60 cm^-1 counted as 60): 421.7 J/(mol K)
Rotational constants (GHz): 2.265, 1.008, 0.868

### C=C(C)[C@@H]1O[C@H]1[S@@](C)=O, C6H10O2S

19
C=C(C)[C@@H]1O[C@H]1[S@@](C)=O
H 0.244 -2.690 0.311
O -0.720 -0.494 0.935
C 1.127 -2.337 -0.201
C 1.409 -1.036 -0.257
H -2.763 0.858 1.559
H -3.540 0.902 -0.061
C -2.978 1.465 0.683
O -0.633 2.609 1.067
H 3.241 0.078 -0.220
H 2.334 0.239 -1.713
H -1.116 -0.195 -1.138
C -0.783 0.303 -0.232
H 0.974 0.762 0.948
S -1.412 1.984 -0.026
C 2.620 -0.467 -0.932
C 0.513 -0.030 0.366
H 3.219 -1.256 -1.381
H 1.780 -3.063 -0.664
H -3.513 2.369 0.956

Vibrational wavenumbers, cm⁻¹: 51, 75, 113, 152, 178, 205, 224, 267, 325, 363, 388, 504, 508, 544, 696, 698, 763, 836, 896, 930, 934, 961, 977, 993, 1023, 1067, 1094, 1122, 1151, 1241, 1278, 1306, 1330, 1414, 1442, 1454, 1463, 1473, 1489, 1501, 1709, 3033, 3046, 3093, 3129, 3135, 3138, 3152, 3154, 3168, 3249
Zero-point energy: 95.0 kcal/mol
Entropy at 298.15 K (vibrations below 60 cm^-1 counted as 60): 419.8 J/(mol K)
Rotational constants (GHz): 3.108, 0.788, 0.692